Geometry of NCc1ccc(C(F)(F)F)o1, C6H6F3NO, calculated (gas phase, Å, at the energy minimum)

17
NCc1ccc(C(F)(F)F)o1
C 0.76 1.06 0.92
H -1.34 -1.25 2.01
O -0.55 -0.22 -0.34
F -0.16 1.98 -3.09
C -0.26 -1.16 1.87
C 0.01 -0.08 0.89
C 0.65 1.66 -0.37
C -0.15 0.84 -1.08
H 1.10 2.57 -0.72
H 0.16 -0.86 2.83
H -0.15 -2.78 0.64
H 1.26 -2.42 1.36
C -0.64 0.90 -2.48
F -0.28 -0.17 -3.19
F -1.98 0.96 -2.54
H 1.31 1.43 1.77
N 0.26 -2.47 1.52

Rotational constants (GHz): 2.265, 0.657, 0.576